**Bond lengths and angles (calculated, gas phase, atoms numbered as in the SMILES, hydrogens last)**

C=CCC(=N)SC:

{"bond": "C1=C2", "length_angstrom": 1.332}
{"bond": "C2-C3", "length_angstrom": 1.495}
{"bond": "C3-C4", "length_angstrom": 1.520}
{"bond": "C4=N5", "length_angstrom": 1.272}
{"bond": "C4-S6", "length_angstrom": 1.754}
{"bond": "S6-C7", "length_angstrom": 1.795}

{"angle": "C1-C2-C3", "value_degrees": 124.0}
{"angle": "C2-C3-C4", "value_degrees": 112.3}
{"angle": "C3-C4-N5", "value_degrees": 126.4}
{"angle": "C3-C4-S6", "value_degrees": 112.7}
{"angle": "N5-C4-S6", "value_degrees": 120.9}
{"angle": "C4-S6-C7", "value_degrees": 100.1}

C=CCC(=N)c1ccc(Cl)cc1:

{"bond": "C1=C2", "length_angstrom": 1.332}
{"bond": "C2-C3", "length_angstrom": 1.495}
{"bond": "C3-C4", "length_angstrom": 1.519}
{"bond": "C4=N5", "length_angstrom": 1.276}
{"bond": "C4-C6", "length_angstrom": 1.487}
{"bond": "C6:C7", "length_angstrom": 1.399}
{"bond": "C7:C8", "length_angstrom": 1.385}
{"bond": "C8:C9", "length_angstrom": 1.391}
{"bond": "C9-Cl10", "length_angstrom": 1.730}
{"bond": "C9:C11", "length_angstrom": 1.386}
{"bond": "C11:C12", "length_angstrom": 1.391}
{"bond": "C12:C6", "length_angstrom": 1.395}

{"angle": "C1-C2-C3", "value_degrees": 124.1}
{"angle": "C2-C3-C4", "value_degrees": 113.3}
{"angle": "C3-C4-N5", "value_degrees": 124.2}
{"angle": "C3-C4-C6", "value_degrees": 117.5}
{"angle": "N5-C4-C6", "value_degrees": 118.3}
{"angle": "C4-C6-C7", "value_degrees": 119.4}
{"angle": "C4-C6-C12", "value_degrees": 121.9}
{"angle": "C7-C6-C12", "value_degrees": 118.7}
{"angle": "C6-C7-C8", "value_degrees": 120.9}
{"angle": "C7-C8-C9", "value_degrees": 119.2}
{"angle": "C8-C9-Cl10", "value_degrees": 119.4}
{"angle": "C8-C9-C11", "value_degrees": 121.1}
{"angle": "Cl10-C9-C11", "value_degrees": 119.5}
{"angle": "C9-C11-C12", "value_degrees": 119.1}